## Enthalpies of isomers, calculated (isolated molecules, 298.15 K)

### C10H8ClF2NO2 (±0.011 eV)

isomer: ΔH relative to the lowest isomer listed (eV)
O=C(Cc1ccc(Cl)cc1)O/N=C/C(F)F: 0.000
O=C(Cc1ccc(Cl)cc1)O/N=C\C(F)F: 0.084

### C3H5N3O3 (±0.008 eV)

N/C=N\C(=O)C[N+](=O)[O-]: 0.000
N/C=N/C(=O)C[N+](=O)[O-]: 0.064

### C17H23N3O2 (±0.014 eV)

CC(=O)N[C@H]1C[C@H](C(=O)Nc2cccnc2)C[C@@H]2CCC[C@@H]21: 0.000
CC(=O)N[C@H]1C[C@H](C(=O)Nc2cccnc2)C[C@H]2CCC[C@H]21: 0.001
CC(=O)N[C@H]1C[C@@H](C(=O)Nc2cccnc2)C[C@H]2CCC[C@@H]21: 0.063
CC(=O)N[C@H]1C[C@H](C(=O)Nc2cccnc2)C[C@@H]2CCC[C@H]21: 0.130

### C10H10N2O3 (±0.011 eV)

O=C1N[C@H]([N+](=O)[O-])[C@H]1Cc1ccccc1: 0.000
O=C1N[C@H]([N+](=O)[O-])[C@@H]1Cc1ccccc1: 0.072

### C14H26 (±0.03 eV)

C1CCC(CCC2CCCCC2)CC1: 0.000
CC[C@H]1[C@H]2CCC[C@H]2C[C@@H]1C(C)(C)C: 0.171
CC(C)(C)[C@H]1CCC[C@H]2CCC[C@@H]2C1: 0.231
CC(C)(C)[C@]12CCCCC[C@H]1CCC2: 0.472
C=C[C@H](C[C@@H](C=C)C(C)(C)C)C(C)C: 1.462

### C10H8F3NO2S (±0.03 eV)

CS(=O)(=O)c1c[nH]c2cc(C(F)(F)F)ccc12: 0.000
CS(=O)(=O)c1ccc2c(C(F)(F)F)c[nH]c2c1: 0.001
O=C(Cc1ccc(C(F)(F)F)cc1)O/N=C\S: 1.348
C#CCNS(=O)(=O)c1cccc(C(F)(F)F)c1: 2.168

### C14H25N3OS (±0.013 eV)

CC(C)(C)ON[C@H]1CSCC[C@H]2CCCN[C@@]21C#N: 0.000
CC(C)(C)ON[C@H]1CSCC[C@@H]2CCCN[C@]21C#N: 0.006
CC(C)(C)ON[C@H]1CSCC[C@H]2CCCN[C@]21C#N: 0.087
CC(C)(C)ON[C@H]1CSCC[C@@H]2CCCN[C@@]21C#N: 0.168

### C9H6ClNS (±0.02 eV)

Sc1ccc2ccc(Cl)cc2n1: 0.000
Sc1ccc2ccc(Cl)nc2c1: 0.040
Clc1ccc(-c2cncs2)cc1: 0.351
Clc1cccnc1-c1cccs1: 0.575
N#CC(=S)Cc1ccc(Cl)cc1: 1.268